Computed acidities (gas phase, 298.15 K, machine-learned potential, ±0.02 eV)

N#Cc1ccc2ccc(C(N)=O)nc2c1:

| ion formed | atom | deprotonation enthalpy (eV) |
| --- | --- | --- |
| N#Cc1ccc2ccc(C([NH-])=O)nc2c1 | N | 15.280 |

CC(=O)NCC=CC(=O)O:

| ion formed | atom | deprotonation enthalpy (eV) |
| --- | --- | --- |
| CC(=O)NCC=CC(=O)[O-] | O | 14.369 |
| CC(=O)[N-]CC=CC(=O)O | N | 14.636 |
| [CH2-]C(=O)NCC=CC(=O)O | C | 16.036 |

CSCC=CC(=O)CC(=O)O:

| ion formed | atom | deprotonation enthalpy (eV) |
| --- | --- | --- |
| CSCC=CC(=O)[CH-]C(=O)O | C | 14.076 |
| CSCC=CC(=O)CC(=O)[O-] | O | 14.421 |

C=CC(OCC=CF)C(=O)OC:

| ion formed | atom | deprotonation enthalpy (eV) |
| --- | --- | --- |
| C=C[C-](OCC=CF)C(=O)OC | C | 15.200 |

C#Cc1ccc2cccc(OC(C)=O)c2c1:

| ion formed | atom | deprotonation enthalpy (eV) |
| --- | --- | --- |
| C#Cc1ccc2cccc(OC([CH2-])=O)c2c1 | C | 15.485 |
| [C-]#Cc1ccc2cccc(OC(C)=O)c2c1 | C | 15.903 |

CC(=O)NN1CCN(CO)CC1:

| ion formed | atom | deprotonation enthalpy (eV) |
| --- | --- | --- |
| CC(=O)[N-]N1CCN(CO)CC1 | N | 15.411 |
| CC(=O)NN1CCN(C[O-])CC1 | O | 15.702 |
| [CH2-]C(=O)NN1CCN(CO)CC1 | C | 16.106 |